# Effects of one substituent (computed, isolated molecules, 298.15 K, ±0.5 kcal/mol)

## Bond dissociation enthalpy

substituent: molecule | product | bond dissociation enthalpy (kcal/mol)
chloro: N#Cc1cnc(Cl)cn1 | N#Cc1cnc(Cl)[c]n1 + [H] | 109.5
H: N#Cc1cnccn1 | N#Cc1cnc[c]n1 + [H] | 108.5
acetyl: CC(=O)c1cnc(C#N)cn1 | CC(=O)c1[c]nc(C#N)cn1 + [H] | 110.1
carboxy: N#Cc1cnc(C(=O)O)cn1 | N#Cc1cnc(C(=O)O)[c]n1 + [H] | 111.1
acetamido: CC(=O)Nc1cnc(C#N)cn1 | CC(=O)Nc1[c]nc(C#N)cn1 + [H] | 109.3
amino: N#Cc1cnc(N)cn1 | N#Cc1cnc(N)[c]n1 + [H] | 106.3
hydroxymethyl: N#Cc1cnc(CO)cn1 | N#Cc1cnc(CO)[c]n1 + [H] | 107.9
phenyl: N#Cc1cnc(-c2ccccc2)cn1 | N#Cc1cnc(-c2ccccc2)[c]n1 + [H] | 106.1
tert-butyl: CC(C)(C)c1cnc(C#N)cn1 | CC(C)(C)c1[c]nc(C#N)cn1 + [H] | 107.0
dimethylamino: CN(C)c1cnc(C#N)cn1 | CN(C)c1[c]nc(C#N)cn1 + [H] | 104.3
carbamoyl: N#Cc1cnc(C(N)=O)cn1 | N#Cc1cnc(C(N)=O)[c]n1 + [H] | 110.8
methoxy: COc1cnc(C#N)cn1 | COc1[c]nc(C#N)cn1 + [H] | 108.4

substituent: molecule | product | bond dissociation enthalpy (kcal/mol)
aminomethyl: NCC(N)NC(=O)c1ccccc1 | NCC(N)NC(=O)c1c[c]ccc1 + [H] | 112.7
cyclopropyl: NC(NC(=O)c1ccccc1)C1CC1 | NC(NC(=O)c1c[c]ccc1)C1CC1 + [H] | 112.7
dimethylamino: CN(C)C(N)NC(=O)c1ccccc1 | CN(C)C(N)NC(=O)c1c[c]ccc1 + [H] | 112.8
acetoxy: CC(=O)OC(N)NC(=O)c1ccccc1 | CC(=O)OC(N)NC(=O)c1c[c]ccc1 + [H] | 112.9
cyano: N#CC(N)NC(=O)c1ccccc1 | N#CC(N)NC(=O)c1c[c]ccc1 + [H] | 113.3
acetyl: CC(=O)C(N)NC(=O)c1ccccc1 | CC(=O)C(N)NC(=O)c1c[c]ccc1 + [H] | 112.8
phenyl: NC(NC(=O)c1ccccc1)c1ccccc1 | NC(NC(=O)c1c[c]ccc1)c1ccccc1 + [H] | 113.0
ethyl: CCC(N)NC(=O)c1ccccc1 | CCC(N)NC(=O)c1c[c]ccc1 + [H] | 112.7
ethynyl: C#CC(N)NC(=O)c1ccccc1 | C#CC(N)NC(=O)c1c[c]ccc1 + [H] | 112.9
tert-butyl: CC(C)(C)C(N)NC(=O)c1ccccc1 | CC(C)(C)C(N)NC(=O)c1c[c]ccc1 + [H] | 112.7
nitro: NC(NC(=O)c1ccccc1)[N+](=O)[O-] | NC(NC(=O)c1c[c]ccc1)[N+](=O)[O-] + [H] | 113.1
methyl: CC(N)NC(=O)c1ccccc1 | CC(N)NC(=O)c1c[c]ccc1 + [H] | 112.8

## Deprotonation enthalpy

substituent: molecule | product | deprotonation enthalpy (kcal/mol)
bromo: Cc1c[nH]c(Br)n1 | Cc1c[n-]c(Br)n1 | 339.6
methylsulfonyl: Cc1c[nH]c(S(C)(=O)=O)n1 | Cc1c[n-]c(S(C)(=O)=O)n1 | 334.5
H: Cc1c[nH]cn1 | Cc1c[n-]cn1 | 350.9
tert-butyl: Cc1c[nH]c(C(C)(C)C)n1 | Cc1c[n-]c(C(C)(C)C)n1 | 349.3
amino: Cc1c[nH]c(N)n1 | Cc1c[n-]c(N)n1 | 351.3
methylthio: CSc1nc(C)c[nH]1 | CSc1nc(C)c[n-]1 | 346.0
formyl: Cc1c[nH]c(C=O)n1 | Cc1c[n-]c(C=O)n1 | 340.1
vinyl: C=Cc1nc(C)c[nH]1 | C=Cc1nc(C)c[n-]1 | 346.4
benzyl: Cc1c[nH]c(Cc2ccccc2)n1 | Cc1c[n-]c(Cc2ccccc2)n1 | 348.1
trifluoromethyl: Cc1c[nH]c(C(F)(F)F)n1 | Cc1c[n-]c(C(F)(F)F)n1 | 336.3
fluoro: Cc1c[nH]c(F)n1 | Cc1c[n-]c(F)n1 | 341.5
hydroxymethyl: Cc1c[nH]c(CO)n1 | Cc1c[n-]c(CO)n1 | 343.5